## Computed vibrations (isolated molecules, harmonic)

### O=C(O)c1cccc(/C=C\CF)c1, C10H9FO2

Harmonic vibrations (cm^-1): 34, 54, 74, 117, 154, 172, 212, 265, 344, 376, 412, 432, 485, 526, 548, 607, 640, 686, 698, 729, 739, 785, 835, 907, 946, 955, 986, 1005, 1012, 1018, 1060, 1082, 1114, 1122, 1184, 1192, 1232, 1255, 1282, 1316, 1346, 1384, 1390, 1452, 1478, 1509, 1519, 1628, 1655, 1699, 1797, 3049, 3108, 3157, 3179, 3181, 3201, 3209, 3224, 3779
Zero-point energy: 446 kJ/mol
Entropy at 298.15 K (vibrations below 60 cm^-1 counted as 60): 450.4 J/(mol K)
Rotational constants (GHz): 1.145, 0.485, 0.361

### ClCCc1cccc([C@@H]2CO2)c1, C10H11ClO

Harmonic vibrations (cm^-1): 26, 57, 80, 87, 144, 166, 250, 273, 339, 352, 410, 471, 565, 584, 621, 714, 725, 775, 777, 818, 862, 876, 921, 926, 950, 994, 1008, 1016, 1031, 1065, 1102, 1108, 1151, 1157, 1173, 1185, 1186, 1256, 1277, 1282, 1300, 1331, 1344, 1362, 1431, 1482, 1491, 1504, 1520, 1534, 1640, 1659, 3058, 3090, 3108, 3108, 3138, 3155, 3171, 3175, 3178, 3201, 3207
Zero-point energy: 490 kJ/mol
Entropy at 298.15 K (vibrations below 60 cm^-1 counted as 60): 447.4 J/(mol K)
Rotational constants (GHz): 1.399, 0.377, 0.311

### C(/Cc1ccon1)=N\[C@@]12CCCC[C@@H]1OCC2, C13H18N2O2

Harmonic vibrations (cm^-1): 14, 32, 38, 75, 98, 118, 166, 188, 204, 264, 269, 310, 331, 356, 366, 427, 463, 474, 539, 603, 609, 649, 692, 703, 737, 749, 792, 807, 834, 868, 885, 887, 901, 916, 924, 940, 954, 980, 986, 1002, 1016, 1029, 1052, 1063, 1071, 1082, 1093, 1114, 1149, 1157, 1170, 1187, 1204, 1214, 1230, 1246, 1283, 1291, 1304, 1313, 1316, 1324, 1358, 1363, 1384, 1387, 1392, 1396, 1402, 1418, 1460, 1473, 1475, 1480, 1492, 1493, 1498, 1504, 1538, 1610, 1719, 2961, 3029, 3038, 3038, 3039, 3042, 3044, 3052, 3064, 3074, 3080, 3082, 3089, 3096, 3109, 3126, 3268, 3288
Zero-point energy: 786 kJ/mol
Entropy at 298.15 K (vibrations below 60 cm^-1 counted as 60): 514.6 J/(mol K)
Rotational constants (GHz): 1.011, 0.225, 0.213

### C[Si](C)(CC=O)c1[nH]c(Br)nc1C(=O)NC=O, C9H12BrN3O3Si

Harmonic vibrations (cm^-1): 31, 50, 66, 76, 82, 100, 106, 142, 155, 162, 164, 170, 173, 187, 195, 208, 232, 235, 281, 292, 333, 339, 393, 472, 514, 520, 606, 634, 657, 679, 689, 713, 734, 751, 783, 799, 804, 813, 860, 864, 897, 972, 991, 1023, 1052, 1078, 1157, 1178, 1191, 1202, 1227, 1289, 1292, 1298, 1341, 1394, 1423, 1448, 1452, 1457, 1463, 1470, 1478, 1486, 1525, 1581, 1736, 1741, 1789, 2965, 3031, 3034, 3046, 3074, 3111, 3112, 3114, 3131, 3144, 3446, 3568
Zero-point energy: 553 kJ/mol
Entropy at 298.15 K (vibrations below 60 cm^-1 counted as 60): 603.7 J/(mol K)
Rotational constants (GHz): 0.305, 0.267, 0.151

### O=[N+]([O-])c1cccnc1CCS(=O)(=O)Nc1ccccc1, C13H13N3O4S

Harmonic vibrations (cm^-1): 23, 35, 42, 54, 67, 74, 135, 141, 157, 186, 234, 255, 270, 297, 324, 362, 377, 404, 416, 419, 438, 509, 521, 524, 542, 560, 590, 613, 626, 675, 688, 708, 736, 762, 767, 777, 796, 836, 853, 859, 876, 909, 920, 936, 975, 983, 989, 1006, 1009, 1018, 1024, 1051, 1081, 1103, 1106, 1158, 1172, 1173, 1191, 1202, 1216, 1236, 1255, 1283, 1292, 1310, 1343, 1353, 1376, 1387, 1400, 1452, 1460, 1476, 1481, 1497, 1524, 1533, 1587, 1620, 1642, 1651, 1654, 3078, 3078, 3131, 3146, 3170, 3185, 3188, 3197, 3210, 3220, 3230, 3234, 3450
Zero-point energy: 676 kJ/mol
Entropy at 298.15 K (vibrations below 60 cm^-1 counted as 60): 571.1 J/(mol K)
Rotational constants (GHz): 0.569, 0.180, 0.171

### C#CCc1cc(Br)no1, C6H4BrNO

Harmonic vibrations (cm^-1): 52, 85, 140, 213, 305, 318, 332, 354, 478, 619, 656, 662, 672, 736, 809, 924, 957, 962, 987, 1017, 1114, 1224, 1237, 1348, 1402, 1472, 1483, 1641, 2189, 3052, 3090, 3297, 3460
Zero-point energy: 223 kJ/mol
Entropy at 298.15 K (vibrations below 60 cm^-1 counted as 60): 392.1 J/(mol K)
Rotational constants (GHz): 2.901, 0.513, 0.437